# Reaction thermochemistry, calculated (gas phase, 298.15 K, from a machine-learned potential, ±0.6 kcal/mol)

reaction,reaction enthalpy (kcal/mol)
CC(=O)NC1=CCCC1 + ClCl = O=C(CCl)NC1=CCCC1 + Cl,-27.2
COCC(C)C=O + [H][H] = COCC(C)CO,-18.9
C#CC(C)=O + NO = C#CC(C)=NO + O,-13.1
O=Cc1coc(Br)n1 + C#N = N#CC(O)c1coc(Br)n1,-10.6
O=CC=CC=C[N+](=O)[O-] + Cl = O=CC=CC(Cl)C[N+](=O)[O-],-9.5
c1nc2c(o1)CNCC2 + ClCl = Clc1nc2c(o1)CNCC2 + Cl,-26.1
C#CCc1cnco1 + O[N+](=O)[O-] = C#CCc1cnc([N+](=O)[O-])o1 + O,-19.3
N#CCC(=S)CCO + ClCl = N#CC(Cl)C(=S)CCO + Cl,-20.8